**Computed conformers (gas phase, atoms numbered as in the SMILES, hydrogens last, machine-learned potential, ±0.4 kJ/mol)**

**c1cc(C[C@@H]2C[C@H]3CCCCN[C@@H]3CN2)cnn1**

conformer: shape | ΔE (kJ/mol)
1: C2-C3-C4-C5 83°; C3-C4-C5-C6 70° | 0.00
2: C2-C3-C4-C5 104°; C3-C4-C5-C6 -58° | 1.53
3: C2-C3-C4-C5 -70°; C3-C4-C5-C6 -58° | 1.68
4: C2-C3-C4-C5 105°; C3-C4-C5-C6 -59° | 2.09
5: C2-C3-C4-C5 -71°; C3-C4-C5-C6 -58° | 2.24

**c1cc(C[C@@H]2C[C@H]3CCNC[C@H]3C2)[nH]n1**

1: C2-C3-C4-C5 116°; C3-C4-C5-C6 -60°; C6 on C7 equatorial; C13 on C12 axial | 0.00
2: C2-C3-C4-C5 83°; C3-C4-C5-C6 61°; C6 on C7 equatorial; C13 on C12 axial | 0.44
3: C2-C3-C4-C5 -107°; C3-C4-C5-C6 -175°; C6 on C7 equatorial; C13 on C12 axial | 0.87
4: C2-C3-C4-C5 -104°; C3-C4-C5-C6 177°; C6 on C7 axial; C13 on C12 equatorial | 5.74
5: C2-C3-C4-C5 105°; C3-C4-C5-C6 -64°; C6 on C7 axial; C13 on C12 equatorial | 5.86

**c1cc(C[C@@H]2CC[C@@H]3CCCC[C@@H]3C2)cnn1**

1: C2-C3-C4-C5 -104°; C3-C4-C5-C6 -174° | 0.00
2: C2-C3-C4-C5 74°; C3-C4-C5-C6 -175° | 0.10
3: C2-C3-C4-C5 106°; C3-C4-C5-C6 -62° | 0.27
4: C2-C3-C4-C5 90°; C3-C4-C5-C6 63° | 2.08

**c1cc(C[C@@H]2CC[C@H]3OCC[C@H]3C2)nnn1**

1: C2-C3-C4-C5 79°; C3-C4-C5-C6 -175°; C4 on C5 axial; O9 on C8 axial; C11 on C12 equatorial | 0.00
2: C2-C3-C4-C5 -75°; C3-C4-C5-C6 -61°; C4 on C5 axial; O9 on C8 axial; C11 on C12 equatorial | 1.71
3: C2-C3-C4-C5 -113°; C3-C4-C5-C6 -175°; C4 on C5 axial; O9 on C8 axial; C11 on C12 equatorial | 2.77
4: C2-C3-C4-C5 -112°; C3-C4-C5-C6 -174°; C4 on C5 equatorial; O9 on C8 equatorial; C11 on C12 axial | 3.55
5: C2-C3-C4-C5 109°; C3-C4-C5-C6 -64°; C4 on C5 equatorial; O9 on C8 equatorial; C11 on C12 axial | 3.62